Pair of linked rings of single atoms of C, H and S, C10H6S8, computed

Start (Å):
S (2.69, -0.02, 0.01); C (2.32, 1.42, -0.06); S (1.43, 2.19, -0.04); S (0.00, 2.64, -0.13); S (-1.44, 2.43, -0.10); H (-2.28, 1.30, 0.04); S (-2.55, -0.07, -0.01); H (-2.28, -1.38, -0.05); C (-1.36, -2.42, -0.01); C (-0.07, -2.58, -0.02); S (1.23, -2.38, -0.01); S (2.38, -1.32, -0.04); C (5.57, -0.11, -0.04); C (5.11, 0.00, 1.29); H (3.97, -0.04, 2.23); S (2.80, -0.10, 2.73); H (1.39, -0.08, 2.43); C (0.48, 0.10, 1.42); H (0.22, 0.10, -0.06); C (0.36, -0.05, -1.37); C (1.41, -0.01, -2.49); C (2.97, 0.02, -2.63); H (4.01, -0.07, -2.18); C (5.10, 0.01, -1.43)

Relaxed: C6H2, CH2S2, C2HS2, HS3 and CS
Energy released: 6975 kJ/mol, ±2%

Heated to 2200 K, 1.5 ps at each temperature: C6H2, CH2S2, HS4, C2HS and CS

---

Snake of single atoms of H, O and Si, Si4H2O5

Start (Å):
O (-0.14, -0.00, 0.07); O (1.78, 1.79, -0.04); Si (2.60, 0.92, 0.09); O (3.37, -0.18, 0.12); O (4.07, -1.24, 0.02); Si (5.22, -1.77, 0.07); H (6.08, -0.74, 0.09); Si (6.90, 0.35, 0.02); H (7.57, 1.40, 0.01); O (8.69, 1.75, 0.00); Si (9.43, 0.55, -0.12)

Relaxed: Si4H2O5
Energy released: 31.4 eV, ±2%

Relaxed positions (Å):
O (2.15, 0.88, 0.75); O (2.59, 1.41, -0.75); Si (3.47, 0.29, 0.02); O (4.96, 0.61, 0.53); O (3.49, -1.24, -0.53); Si (4.77, -2.32, -0.55); H (6.49, -0.98, 1.86); Si (6.18, -0.59, 0.45); H (6.26, 2.05, -0.29); O (7.17, 2.05, -0.63); Si (8.04, 0.66, -0.52)

---

Spiral of single atoms of C and N, C14N14

Start (Å):
C (-1.54, -0.12, 0.06); N (-1.32, -1.48, 0.09); C (0.16, -2.42, -0.04); N (1.69, -2.03, 0.16); C (2.94, -0.89, -0.05); N (3.18, 0.63, -0.05); C (2.57, 2.15, 0.09); N (1.50, 3.26, 0.03); C (0.08, 3.87, -0.01); N (-1.68, 3.63, 0.03); C (-2.95, 3.01, 0.01); N (-4.00, 1.85, -0.03); C (-4.57, 0.26, 0.13); N (-4.66, -1.28, -0.07); C (-4.14, -2.77, 0.07); N (-3.03, -4.08, 0.05); C (-1.75, -4.81, 0.16); N (-0.25, -5.31, -0.09); C (1.33, -5.40, 0.10); N (2.96, -4.90, -0.02); C (4.13, -3.95, 0.03); N (5.18, -2.87, -0.11); C (6.03, -1.29, -0.01); N (6.19, 0.19, 0.01); C (6.15, 1.90, 0.01); N (5.52, 3.39, -0.16); C (4.59, 4.68, -0.12); N (3.50, 5.78, 0.03)

Relaxed: C5N4, C4N5, C3N3 and C2N2
Energy released: 5591 kJ/mol, ±2%

Relaxed positions (Å):
C -1.42 -2.21 1.54
N -0.38 -1.79 1.17
C 0.89 -1.54 0.70
N 1.13 -0.29 0.51
C 1.74 0.70 0.19
N 2.20 1.75 -0.18
C 2.90 2.82 -0.17
N 2.99 3.50 -1.34
C 3.25 4.25 -2.22
N -1.32 1.09 -0.47
C -2.32 0.69 -0.01
N -3.44 0.32 0.61
C -4.19 -0.62 0.30
N -4.25 -1.53 -0.67
C -4.58 -2.36 -1.45
N -1.74 -3.96 -1.45
C -1.08 -4.55 -0.70
N -0.40 -5.26 0.21
C 0.84 -5.22 0.35
N 1.83 -4.61 -0.33
C 2.73 -3.84 -0.06
N 3.76 -3.21 0.11
C 3.93 -1.89 0.04
N 4.17 -0.75 -0.00
C 6.46 3.73 0.34
N 5.61 4.47 0.71
C 4.66 5.28 1.11
N 3.83 6.00 1.47

Heated to 2200 K, 1.5 ps at each temperature: C7N8, C3N2 and 2 C2N2